**Conformers (computed, gas phase, atoms numbered as in the SMILES, hydrogens last, machine-learned potential, ±0.4 kJ/mol)**

COC(CF)(CSC)OC:

conformer: shape, energy above the lowest (kJ/mol)
- 1: C1-O2-C3-C4 177°; O2-C3-C4-F5 174°; O2-C3-C6-S7 47°; C3-C6-S7-C8 166°; O2-C3-O9-C10 -63°, 0.00
- 2: C1-O2-C3-C4 53°; O2-C3-C4-F5 56°; O2-C3-C6-S7 176°; C3-C6-S7-C8 100°; O2-C3-O9-C10 -64°, 1.02
- 3: C1-O2-C3-C4 -54°; O2-C3-C4-F5 -38°; O2-C3-C6-S7 83°; C3-C6-S7-C8 -67°; O2-C3-O9-C10 62°, 8.40
- 4: C1-O2-C3-C4 -57°; O2-C3-C4-F5 -171°; O2-C3-C6-S7 65°; C3-C6-S7-C8 99°; O2-C3-O9-C10 61°, 9.51
- 5: C1-O2-C3-C4 175°; O2-C3-C4-F5 -73°; O2-C3-C6-S7 -83°; C3-C6-S7-C8 -85°; O2-C3-O9-C10 -54°, 14.88

C#CCCC(=O)c1cccs1:

- 1: C2-C3-C4-C5 180°; C3-C4-C5-O6 0°; C4-C5-C7-C8 1°, 0.00
- 2: C2-C3-C4-C5 180°; C3-C4-C5-O6 0°; C4-C5-C7-C8 180°, 3.21
- 3: C2-C3-C4-C5 71°; C3-C4-C5-O6 18°; C4-C5-C7-C8 1°, 4.01
- 4: C2-C3-C4-C5 68°; C3-C4-C5-O6 68°; C4-C5-C7-C8 3°, 5.23
- 5: C2-C3-C4-C5 179°; C3-C4-C5-O6 92°; C4-C5-C7-C8 -3°, 5.74

FC(F)(F)O[C@@H](Oc1nnon1)c1ncc[nH]1:

- 1: F1-C2-O5-C6 58°; C2-O5-C6-O7 81°; O5-C6-O7-C8 58°; C6-O7-C8-N9 179°; O5-C6-C13-N14 137°, 0.00
- 2: F1-C2-O5-C6 -178°; C2-O5-C6-O7 154°; O5-C6-O7-C8 -75°; C6-O7-C8-N9 176°; O5-C6-C13-N14 129°, 5.28
- 3: F1-C2-O5-C6 -179°; C2-O5-C6-O7 86°; O5-C6-O7-C8 63°; C6-O7-C8-N9 -10°; O5-C6-C13-N14 144°, 5.60
- 4: F1-C2-O5-C6 -58°; C2-O5-C6-O7 158°; O5-C6-O7-C8 -70°; C6-O7-C8-N9 -18°; O5-C6-C13-N14 130°, 8.10
- 5: F1-C2-O5-C6 179°; C2-O5-C6-O7 87°; O5-C6-O7-C8 -158°; C6-O7-C8-N9 36°; O5-C6-C13-N14 164°, 9.43

CN(c1conn1)c1sc(OC(F)(F)F)c2cccnc12:

- 1: C1-N2-C3-C4 -149°; C1-N2-C8-S9 -115°; S9-C10-O11-C12 90°; C10-O11-C12-F13 58°, 0.00
- 2: C1-N2-C3-C4 -162°; C1-N2-C8-S9 30°; S9-C10-O11-C12 -93°; C10-O11-C12-F13 -180°, 0.86
- 3: C1-N2-C3-C4 -8°; C1-N2-C8-S9 111°; S9-C10-O11-C12 90°; C10-O11-C12-F13 178°, 1.68
- 4: C1-N2-C3-C4 1°; C1-N2-C8-S9 -137°; S9-C10-O11-C12 87°; C10-O11-C12-F13 -63°, 3.28

C#CCOC(=O)c1ccc(O)[nH]1:

- 1: C2-C3-O4-C5 -180°; C3-O4-C5-O6 0°; O4-C5-C7-C8 0°; C9-C10-O11-H18 0°, 0.00
- 2: C2-C3-O4-C5 82°; C3-O4-C5-O6 4°; O4-C5-C7-C8 1°; C9-C10-O11-H18 1°, 0.80
- 3: C2-C3-O4-C5 -180°; C3-O4-C5-O6 0°; O4-C5-C7-C8 180°; C9-C10-O11-H18 0°, 3.52
- 4: C2-C3-O4-C5 84°; C3-O4-C5-O6 4°; O4-C5-C7-C8 -179°; C9-C10-O11-H18 -1°, 5.43

CN(/C=C/CCl)C[Si](C)(C)C:

- 1: C1-N2-C3-C4 160°; C3-C4-C5-Cl6 -104°; C1-N2-C7-Si8 112°; N2-C7-Si8-C9 -59°, 0.00
- 2: C1-N2-C3-C4 163°; C3-C4-C5-Cl6 110°; C1-N2-C7-Si8 110°; N2-C7-Si8-C9 -59°, 2.10
- 3: C1-N2-C3-C4 -149°; C3-C4-C5-Cl6 106°; C1-N2-C7-Si8 -137°; N2-C7-Si8-C9 141°, 2.16
- 4: C1-N2-C3-C4 -4°; C3-C4-C5-Cl6 105°; C1-N2-C7-Si8 94°; N2-C7-Si8-C9 63°, 4.21
- 5: C1-N2-C3-C4 7°; C3-C4-C5-Cl6 108°; C1-N2-C7-Si8 -94°; N2-C7-Si8-C9 179°, 4.93